Calculated conformers of CN(C[N+](=O)[O-])c1nnco1 (gas phase, atoms numbered as in the SMILES, hydrogens last, ±0.004 eV)

{"conformer": "1", "shape": "C1-N2-C3-N4 -73°; N2-C3-N4-O5 -1°; C1-N2-C7-N8 163°", "energy_above_the_lowest_ev": 0.000}
{"conformer": "2", "shape": "C1-N2-C3-N4 -75°; N2-C3-N4-O5 -8°; C1-N2-C7-N8 -13°", "energy_above_the_lowest_ev": 0.008}